Calculated conformers (gas phase, atoms numbered as in the SMILES, hydrogens last, from a machine-learned potential, ±0.1 kcal/mol):

OC[C@@H]1C=CCC[C@H]1S:

conformer: shape | energy above the lowest (kcal/mol)
1: H10-O1-C2-C3 -56°; O1-C2-C3-C4 63°; C7-C8-S9-H21 58° | 0.00
2: H10-O1-C2-C3 -55°; O1-C2-C3-C4 -159°; C7-C8-S9-H21 67° | 0.19
3: H10-O1-C2-C3 -54°; O1-C2-C3-C4 60°; C7-C8-S9-H21 74° | 0.83
4: H10-O1-C2-C3 -60°; O1-C2-C3-C4 -162°; C7-C8-S9-H21 -69° | 0.86
5: H10-O1-C2-C3 -179°; O1-C2-C3-C4 -64°; C7-C8-S9-H21 60° | 1.15

OC[C@@H]1C=CCC[C@@H]1c1ccc(F)cc1:

1: H16-O1-C2-C3 -67°; O1-C2-C3-C4 -153°; C7-C8-C9-C10 -27° | 0.00
2: H16-O1-C2-C3 -77°; O1-C2-C3-C4 -180°; C7-C8-C9-C10 100° | 0.35
3: H16-O1-C2-C3 68°; O1-C2-C3-C4 -54°; C7-C8-C9-C10 -22° | 1.07
4: H16-O1-C2-C3 173°; O1-C2-C3-C4 -67°; C7-C8-C9-C10 99° | 1.29
5: H16-O1-C2-C3 88°; O1-C2-C3-C4 70°; C7-C8-C9-C10 -18° | 1.69